Conformers (computed, gas phase, atoms numbered as in the SMILES, hydrogens last, from a machine-learned potential, ±0.4 kJ/mol):

NC(=O)[C@H]1CCC[C@@H](F)N1:

| conformer | shape | ΔE (kJ/mol) |
| --- | --- | --- |
| 1 | H11-N1-C2-O3 -173°; N1-C2-C4-C5 -100°; C2 on C4 equatorial; F9 on C8 equatorial | 0.00 |
| 2 | H11-N1-C2-O3 -10°; N1-C2-C4-C5 -93° | 1.99 |
| 3 | H11-N1-C2-O3 175°; N1-C2-C4-C5 -147°; C2 on C4 equatorial; F9 on C8 equatorial | 2.79 |
| 4 | H11-N1-C2-O3 165°; N1-C2-C4-C5 36°; hydrogen bond N10-H···O3 2.17 Å | 8.93 |
| 5 | H11-N1-C2-O3 -174°; N1-C2-C4-C5 -100° | 10.25 |

C=Cc1ccccc1F:

| conformer | shape | ΔE (kJ/mol) |
| --- | --- | --- |
| 1 | C1-C2-C3-C4 17° | 0.00 |
| 2 | C1-C2-C3-C4 -180° | 1.40 |

CC#CC/C(=N\O)C(F)F:

| conformer | shape | ΔE (kJ/mol) |
| --- | --- | --- |
| 1 | C3-C4-C5-N6 81°; C5-N6-O7-H16 180°; C4-C5-C8-F9 56° | 0.00 |
| 2 | C3-C4-C5-N6 -82°; C5-N6-O7-H16 -180°; C4-C5-C8-F9 -54° | 0.04 |
| 3 | C3-C4-C5-N6 -135°; C5-N6-O7-H16 179°; C4-C5-C8-F9 56° | 8.41 |
| 4 | C3-C4-C5-N6 -84°; C5-N6-O7-H16 -180°; C4-C5-C8-F9 -51° | 15.06 |

FC(F)(C[C@H]1CCCCCCS1)c1nsc(Cl)n1:

| conformer | shape | ΔE (kJ/mol) |
| --- | --- | --- |
| 1 | F1-C2-C4-C5 -176°; C2-C4-C5-C6 151°; F1-C2-C13-N14 131° | 0.00 |
| 2 | F1-C2-C4-C5 -58°; C2-C4-C5-C6 161°; F1-C2-C13-N14 5° | 3.42 |
| 3 | F1-C2-C4-C5 69°; C2-C4-C5-C6 -52°; F1-C2-C13-N14 -17° | 4.27 |
| 4 | F1-C2-C4-C5 165°; C2-C4-C5-C6 59°; F1-C2-C13-N14 -103° | 11.15 |
| 5 | F1-C2-C4-C5 172°; C2-C4-C5-C6 64°; F1-C2-C13-N14 -34° | 12.06 |

NCCC(=O)c1csnn1:

| conformer | shape | ΔE (kJ/mol) |
| --- | --- | --- |
| 1 | H11-N1-C2-C3 75°; N1-C2-C3-C4 -67°; C2-C3-C4-O5 -1°; C3-C4-C6-C7 179° | 0.00 |
| 2 | H11-N1-C2-C3 61°; N1-C2-C3-C4 -66°; C2-C3-C4-O5 -3°; C3-C4-C6-C7 -179° | 2.84 |
| 3 | H11-N1-C2-C3 178°; N1-C2-C3-C4 -57°; C2-C3-C4-O5 -80°; C3-C4-C6-C7 -177° | 3.86 |
| 4 | H11-N1-C2-C3 -62°; N1-C2-C3-C4 -47°; C2-C3-C4-O5 116°; C3-C4-C6-C7 170° | 4.90 |
| 5 | H11-N1-C2-C3 -67°; N1-C2-C3-C4 -176°; C2-C3-C4-O5 4°; C3-C4-C6-C7 -179° | 6.35 |

C=CO[C@H](/C=C/C1CCC1)c1ccc(C)cc1:

| conformer | shape | ΔE (kJ/mol) |
| --- | --- | --- |
| 1 | C1-C2-O3-C4 1°; C2-O3-C4-C5 -78°; O3-C4-C5-C6 127°; C5-C6-C7-C8 -130°; O3-C4-C11-C12 -14° | 0.00 |
| 2 | C1-C2-O3-C4 -174°; C2-O3-C4-C5 -167°; O3-C4-C5-C6 -128°; C5-C6-C7-C8 -127°; O3-C4-C11-C12 -146° | 0.64 |
| 3 | C1-C2-O3-C4 -177°; C2-O3-C4-C5 -171°; O3-C4-C5-C6 119°; C5-C6-C7-C8 -129°; O3-C4-C11-C12 30° | 2.31 |
| 4 | C1-C2-O3-C4 -180°; C2-O3-C4-C5 -172°; O3-C4-C5-C6 126°; C5-C6-C7-C8 132°; O3-C4-C11-C12 -149° | 2.41 |
| 5 | C1-C2-O3-C4 -3°; C2-O3-C4-C5 -165°; O3-C4-C5-C6 122°; C5-C6-C7-C8 -53°; O3-C4-C11-C12 -151° | 4.62 |